Reaction enthalpies from bond strengths, calculated (gas phase, 298.15 K, bond dissociation enthalpies in kJ/mol, machine-learned potential, ±2 kJ/mol)

N#CCC(=O)CC#N + chlorine (ClCl) → N#CCCl + N#CCC(=O)Cl; broken C-C in N#CCC(=O)CC#N 315.0, Cl-Cl in chlorine (ClCl) 242.0; formed C-Cl in N#CCCl 297.3, C-Cl in N#CCC(=O)Cl 347.7; ΔH 557.0 - 645.0 = -88.0 kJ/mol